# Calculated enthalpies of homolysis (isolated molecules, 298.15 K, from a machine-learned potential, ±0.5 kcal/mol)

## COc1ccc(C2CCC(CC(=O)O)CC2)cc1

bond: radicals formed, enthalpy of homolysis (kcal/mol)
- C-O: [CH3] + [O]c1ccc(C2CCC(CC(=O)O)CC2)cc1, 63.6
- C-C: COc1ccc(C2CC[CH]CC2)cc1 + [CH2]C(=O)O, 85.9
- C-H: COc1ccc([C]2CCC(CC(=O)O)CC2)cc1 + [H], 88.5
- C-C: [CH2]C1CCC(c2ccc(OC)cc2)CC1 + O=[C]O, 93.7
- C-H: COc1ccc(C2CCC([CH]C(=O)O)CC2)cc1 + [H], 94.2
- C-H: [CH2]Oc1ccc(C2CCC(CC(=O)O)CC2)cc1 + [H], 97.4
- C-H: COc1ccc(C2CC[C](CC(=O)O)CC2)cc1 + [H], 98.2
- C-H: COc1ccc(C2[CH]CC(CC(=O)O)CC2)cc1 + [H], 99.1
- C-H: COc1ccc(C2C[CH]C(CC(=O)O)CC2)cc1 + [H], 99.5
- C-O: C[O] + O=C(O)CC1CCC(c2cc[c]cc2)CC1, 101.7
- C-C: COc1cc[c]cc1 + O=C(O)CC1CC[CH]CC1, 102.9
- O-H: COc1ccc(C2CCC(CC([O])=O)CC2)cc1 + [H], 109.3
- C-O: COc1ccc(C2CCC(C[C]=O)CC2)cc1 + [OH], 109.4
- C-H: COc1c[c]c(C2CCC(CC(=O)O)CC2)cc1 + [H], 112.2
- C-H: COc1[c]cc(C2CCC(CC(=O)O)CC2)cc1 + [H], 112.4

## CP(C)C1CCCCC1

- C-P: C[P]C + [CH]1CCCCC1, 71.3
- C-P: [CH3] + C[P]C1CCCCC1, 74.5
- C-H: CP(C)[C]1CCCCC1 + [H], 94.2
- C-H: [CH2]P(C)C1CCCCC1 + [H], 97.2
- C-H: CP(C)C1C[CH]CCC1 + [H], 99.0
- C-H: CP(C)C1CC[CH]CC1 + [H], 99.1
- C-H: CP(C)C1[CH]CCCC1 + [H], 99.1

## CS(=O)(=O)C1CCC(C2CC2)CC1

- C-S: [CH3] + O=[S](=O)C1CCC(C2CC2)CC1, 71.0
- C-S: C[S](=O)=O + [CH]1CCC(C2CC2)CC1, 72.6
- C-H: CS(=O)(=O)C1CC[C](C2CC2)CC1 + [H], 96.6
- C-H: CS(=O)(=O)[C]1CCC(C2CC2)CC1 + [H], 97.4
- C-C: CS(=O)(=O)C1CC[CH]CC1 + [CH]1CC1, 98.8
- C-H: CS(=O)(=O)C1[CH]CC(C2CC2)CC1 + [H], 99.3
- C-H: CS(=O)(=O)C1C[CH]C(C2CC2)CC1 + [H], 99.5
- C-H: [CH2]S(=O)(=O)C1CCC(C2CC2)CC1 + [H], 104.2
- C-H: CS(=O)(=O)C1CCC([C]2CC2)CC1 + [H], 106.6
- C-H: CS(=O)(=O)C1CCC(C2[CH]C2)CC1 + [H], 108.9

## CS(=O)(=O)C1CCC(C2CO2)CC1

- C-S: [CH3] + O=[S](=O)C1CCC(C2CO2)CC1, 71.2
- C-S: C[S](=O)=O + [CH]1CCC(C2CO2)CC1, 72.3
- C-H: CS(=O)(=O)C1CC[C](C2CO2)CC1 + [H], 96.0
- C-C: CS(=O)(=O)C1CC[CH]CC1 + [CH]1CO1, 96.0
- C-H: CS(=O)(=O)[C]1CCC(C2CO2)CC1 + [H], 97.9
- C-H: CS(=O)(=O)C1C[CH]C(C2CO2)CC1 + [H], 99.5
- C-H: CS(=O)(=O)C1[CH]CC(C2CO2)CC1 + [H], 99.9
- C-H: CS(=O)(=O)C1CCC([C]2CO2)CC1 + [H], 102.8
- C-H: CS(=O)(=O)C1CCC(C2[CH]O2)CC1 + [H], 104.1
- C-H: [CH2]S(=O)(=O)C1CCC(C2CO2)CC1 + [H], 104.4

## CS(=O)(=O)C1CCC(Cc2ccccc2)CC1

- C-S: [CH3] + O=[S](=O)C1CCC(Cc2ccccc2)CC1, 71.0
- C-S: C[S](=O)=O + [CH]1CCC(Cc2ccccc2)CC1, 72.6
- C-C: CS(=O)(=O)C1CC[CH]CC1 + [CH2]c1ccccc1, 77.9
- C-H: CS(=O)(=O)C1CCC([CH]c2ccccc2)CC1 + [H], 88.7
- C-H: CS(=O)(=O)[C]1CCC(Cc2ccccc2)CC1 + [H], 97.5
- C-H: CS(=O)(=O)C1CC[C](Cc2ccccc2)CC1 + [H], 98.0
- C-H: CS(=O)(=O)C1C[CH]C(Cc2ccccc2)CC1 + [H], 99.5
- C-H: CS(=O)(=O)C1[CH]CC(Cc2ccccc2)CC1 + [H], 99.8
- C-C: [CH2]C1CCC(S(C)(=O)=O)CC1 + [c]1ccccc1, 103.5
- C-H: [CH2]S(=O)(=O)C1CCC(Cc2ccccc2)CC1 + [H], 104.3
- C-H: CS(=O)(=O)C1CCC(Cc2[c]cccc2)CC1 + [H], 112.4
- C-H: CS(=O)(=O)C1CCC(Cc2c[c]ccc2)CC1 + [H], 112.6
- C-H: CS(=O)(=O)C1CCC(Cc2cc[c]cc2)CC1 + [H], 113.0

## CS(=O)(=O)C1CCC(Cl)CC1

- C-S: [CH3] + O=[S](=O)C1CCC(Cl)CC1, 71.5
- C-S: C[S](=O)=O + ClC1CC[CH]CC1, 72.0
- C-Cl: CS(=O)(=O)C1CC[CH]CC1 + [Cl], 86.0
- C-H: CS(=O)(=O)[C]1CCC(Cl)CC1 + [H], 97.1
- C-H: CS(=O)(=O)C1CC[C](Cl)CC1 + [H], 97.1
- C-H: CS(=O)(=O)C1C[CH]C(Cl)CC1 + [H], 98.6
- C-H: CS(=O)(=O)C1[CH]CC(Cl)CC1 + [H], 98.6
- C-H: [CH2]S(=O)(=O)C1CCC(Cl)CC1 + [H], 104.4

## CS(=O)(=O)C1CCC(F)CC1

- C-S: [CH3] + O=[S](=O)C1CCC(F)CC1, 71.3
- C-S: C[S](=O)=O + FC1CC[CH]CC1, 72.2
- C-H: CS(=O)(=O)[C]1CCC(F)CC1 + [H], 97.1
- C-H: CS(=O)(=O)C1[CH]CC(F)CC1 + [H], 97.9
- C-H: CS(=O)(=O)C1CC[C](F)CC1 + [H], 99.1
- C-H: CS(=O)(=O)C1C[CH]C(F)CC1 + [H], 101.0
- C-H: [CH2]S(=O)(=O)C1CCC(F)CC1 + [H], 104.6
- C-F: CS(=O)(=O)C1CC[CH]CC1 + [F], 115.4

## CS(=O)(=O)C1CCC(N)CC1

- C-S: [CH3] + NC1CCC([S](=O)=O)CC1, 71.1
- C-S: C[S](=O)=O + NC1CC[CH]CC1, 72.5
- C-N: CS(=O)(=O)C1CC[CH]CC1 + [NH2], 87.1
- C-H: CS(=O)(=O)C1CC[C](N)CC1 + [H], 91.3
- C-H: CS(=O)(=O)[C]1CCC(N)CC1 + [H], 97.3
- C-H: CS(=O)(=O)C1[CH]CC(N)CC1 + [H], 98.6
- C-H: CS(=O)(=O)C1C[CH]C(N)CC1 + [H], 100.3
- N-H: CS(=O)(=O)C1CCC([NH])CC1 + [H], 101.1
- C-H: [CH2]S(=O)(=O)C1CCC(N)CC1 + [H], 104.3